**Vibrations (computed, gas phase, harmonic)**

**C=CC[C@@H](C=C)O/C=C\Br, C8H11BrO**

Harmonic vibrations (cm^-1): 15, 56, 68, 77, 97, 104, 203, 218, 311, 353, 399, 427, 446, 510, 599, 656, 698, 702, 732, 879, 887, 937, 941, 954, 960, 1018, 1025, 1035, 1081, 1135, 1167, 1173, 1253, 1275, 1294, 1315, 1320, 1344, 1368, 1384, 1458, 1467, 1479, 1691, 1693, 1695, 3022, 3038, 3095, 3142, 3143, 3160, 3168, 3172, 3236, 3239, 3258
Zero-point energy: 446 kJ/mol
Entropy at 298.15 K (vibrations below 60 cm^-1 counted as 60): 463.2 J/(mol K)
Rotational constants (GHz): 1.215, 0.444, 0.345

**CS[C@@]1([N+](=O)[O-])C[C@@H](N)COC[C@@H]1C=O, C8H14N2O4S**

Harmonic vibrations (cm^-1): 53, 59, 70, 106, 121, 160, 166, 175, 195, 214, 253, 262, 289, 306, 323, 336, 362, 385, 396, 430, 454, 535, 556, 631, 656, 701, 736, 795, 837, 849, 867, 889, 912, 957, 979, 983, 995, 1038, 1051, 1090, 1124, 1131, 1149, 1170, 1195, 1231, 1261, 1280, 1295, 1318, 1344, 1354, 1358, 1378, 1387, 1406, 1412, 1432, 1444, 1465, 1479, 1495, 1507, 1521, 1595, 1659, 1774, 2986, 3024, 3028, 3045, 3057, 3058, 3067, 3093, 3132, 3135, 3150, 3165, 3499, 3591
Zero-point energy: 612 kJ/mol
Entropy at 298.15 K (vibrations below 60 cm^-1 counted as 60): 517.7 J/(mol K)
Rotational constants (GHz): 0.618, 0.560, 0.394

**CS[C@@]1([N+](=O)[O-])C[C@@H](N)COC[C@H]1C=O, C8H14N2O4S**

Harmonic vibrations (cm^-1): 49, 72, 83, 106, 113, 132, 155, 184, 201, 212, 249, 259, 298, 306, 314, 328, 364, 387, 402, 437, 440, 542, 561, 593, 684, 711, 731, 830, 844, 866, 868, 903, 919, 954, 957, 985, 995, 1005, 1052, 1075, 1128, 1130, 1144, 1188, 1201, 1231, 1262, 1282, 1310, 1317, 1335, 1364, 1365, 1373, 1386, 1410, 1412, 1423, 1447, 1473, 1477, 1496, 1507, 1516, 1601, 1661, 1768, 2990, 3031, 3036, 3048, 3055, 3066, 3095, 3098, 3115, 3120, 3146, 3150, 3498, 3590
Zero-point energy: 613 kJ/mol
Entropy at 298.15 K (vibrations below 60 cm^-1 counted as 60): 516.6 J/(mol K)
Rotational constants (GHz): 0.709, 0.523, 0.396

**CS[C@@]1([N+](=O)[O-])C[C@H](N)COC[C@@H]1C=O, C8H14N2O4S**

Harmonic vibrations (cm^-1): 57, 70, 96, 112, 126, 136, 144, 180, 196, 220, 237, 260, 269, 291, 293, 315, 354, 387, 411, 491, 510, 569, 606, 631, 705, 734, 741, 773, 828, 858, 878, 892, 917, 936, 975, 984, 990, 995, 1016, 1048, 1104, 1120, 1161, 1180, 1211, 1247, 1258, 1281, 1306, 1335, 1356, 1360, 1371, 1381, 1389, 1396, 1409, 1429, 1438, 1471, 1487, 1494, 1504, 1516, 1611, 1660, 1789, 2927, 3025, 3029, 3042, 3044, 3055, 3083, 3088, 3093, 3150, 3152, 3156, 3489, 3579
Zero-point energy: 613 kJ/mol
Entropy at 298.15 K (vibrations below 60 cm^-1 counted as 60): 514.3 J/(mol K)
Rotational constants (GHz): 0.675, 0.551, 0.448

**COCCC(=O)/N=C\CC(C)=O, C8H13NO3**

Harmonic vibrations (cm^-1): 26, 52, 75, 81, 116, 140, 152, 166, 180, 225, 264, 295, 344, 365, 415, 465, 487, 554, 581, 648, 680, 761, 825, 862, 884, 942, 958, 985, 1038, 1048, 1088, 1109, 1157, 1185, 1194, 1207, 1226, 1238, 1271, 1286, 1342, 1368, 1396, 1423, 1430, 1454, 1458, 1475, 1484, 1488, 1499, 1509, 1528, 1725, 1760, 1776, 3000, 3008, 3034, 3040, 3042, 3058, 3073, 3113, 3127, 3129, 3144, 3145, 3162
Zero-point energy: 543 kJ/mol
Entropy at 298.15 K (vibrations below 60 cm^-1 counted as 60): 483.5 J/(mol K)
Rotational constants (GHz): 1.186, 0.787, 0.590

**COC(=O)[C@@H](N)C(=O)OCSC, C6H11NO4S**

Harmonic vibrations (cm^-1): 30, 40, 48, 73, 97, 124, 145, 163, 182, 198, 217, 248, 257, 331, 342, 410, 444, 467, 571, 697, 715, 754, 780, 817, 838, 888, 933, 971, 983, 1004, 1033, 1050, 1115, 1185, 1214, 1223, 1260, 1279, 1301, 1324, 1356, 1373, 1415, 1460, 1475, 1479, 1491, 1498, 1507, 1667, 1804, 1820, 3055, 3069, 3096, 3096, 3151, 3156, 3156, 3169, 3183, 3507, 3587
Zero-point energy: 474 kJ/mol
Entropy at 298.15 K (vibrations below 60 cm^-1 counted as 60): 502.7 J/(mol K)
Rotational constants (GHz): 1.083, 0.609, 0.483